Distorted molecules, computed positions (Å), displacements from the relaxed shape (Å), forces (eV/Å, ±0.009) and work on the way back, half of force times distance (eV). Atoms in the order of the SMILES, hydrogens last

C#CC[C@@H](C=C)O/C=C/F

{"atoms": ["C", "C", "C", "C", "C", "C", "O", "C", "C", "F", "H", "H", "H", "H", "H", "H", "H", "H", "H"],
 "positions": [[1.388, -0.323, -3.628], [0.993, 0.275, -2.433], [0.372, 0.918, -1.359], [-0.092, 0.262, -0.41], [0.891, -0.585, 0.554], [1.361, -0.266, 1.685], [-0.909, 1.044, 0.477], [-1.636, 0.464, 1.461], [-2.02, -0.947, 1.529], [-3.08, -1.279, 2.278], [1.833, -0.951, -3.994], [-0.518, 1.739, -1.987], [1.058, 1.906, -1.036], [-0.97, -0.614, -0.816], [1.634, -1.121, -0.203], [0.935, 0.491, 2.248], [2.331, -0.806, 1.974], [-2.28, 1.255, 2.058], [-1.251, -1.876, 1.136]],
 "displacements": [[-0.146, -0.022, -0.285], [-0.007, -0.074, 0.047], [0.036, -0.182, 0.061], [0.054, 0.073, -0.123], [-0.112, -0.074, 0.177], [-0.039, 0.025, 0.058], [-0.046, 0.0, -0.115], [0.156, -0.006, 0.061], [-0.034, -0.116, -0.074], [-0.096, -0.065, -0.147], [-0.177, -0.091, 0.115], [0.009, 0.111, -0.162], [0.043, 0.064, -0.035], [-0.131, -0.065, -0.11], [0.1, 0.092, 0.053], [0.059, 0.084, -0.018], [0.078, 0.002, -0.063], [0.126, 0.054, 0.155], [0.169, -0.223, -0.063]],
 "forces": [[-11.338, 15.957, 16.128], [3.861, -5.638, -9.934], [4.252, 14.094, -10.955], [-8.935, -11.742, 13.067], [0.905, -0.265, -8.9], [3.507, -1.027, 2.928], [0.59, 1.107, 0.266], [-3.217, -2.722, 0.513], [3.695, 1.805, -1.425], [0.528, -0.097, 0.094], [8.476, -11.638, -7.333], [1.883, -2.559, 1.903], [-1.22, -2.569, -0.334], [2.472, 1.966, 0.75], [-1.8, 0.193, 1.826], [-0.619, 1.1, 1.475], [-1.736, 1.074, 0.093], [1.442, -1.813, -1.399], [-2.746, 2.777, 1.24]],
 "work": [[1.646], [0.038], [1.54], [1.473], [0.829], [-0.004], [0.029], [0.227], [0.115], [0.029], [0.642], [0.288], [0.103], [0.267], [0.033], [-0.015], [0.07], [0.067], [0.581]]}

Sum of the work: 7.957 eV. Energy above the relaxed shape: 8.285 eV

N#CC/C(O)=C/c1ccncc1

{"atoms": ["N", "C", "C", "C", "O", "C", "C", "C", "C", "N", "C", "C", "H", "H", "H", "H", "H", "H", "H", "H"],
 "positions": [[0.667, -4.207, 0.956], [0.564, -3.228, 1.56], [0.435, -1.983, 2.312], [0.188, -0.783, 1.444], [0.087, 0.316, 2.234], [0.108, -0.801, 0.107], [-0.124, 0.38, -0.731], [0.557, 0.527, -1.943], [0.335, 1.656, -2.718], [-0.505, 2.64, -2.383], [-1.17, 2.488, -1.236], [-1.074, 1.387, -0.321], [-0.385, -2.082, 3.024], [1.343, -1.822, 2.894], [0.039, 1.102, 1.679], [0.282, -1.744, -0.39], [1.256, -0.229, -2.271], [0.859, 1.779, -3.657], [-1.864, 3.279, -0.981], [-1.645, 1.317, 0.491]],
 "displacements": [[0.0, 0.0, 0.0], [0.0, 0.0, 0.0], [0.0, 0.0, 0.0], [0.0, 0.0, 0.0], [0.0, 0.0, 0.0], [0.0, 0.0, 0.0], [0.0, 0.0, 0.0], [0.0, 0.0, 0.0], [0.0, 0.0, 0.0], [0.0, 0.0, 0.0], [0.0, 0.0, 0.0], [-0.05, -0.007, 0.071], [0.0, 0.0, 0.0], [0.0, 0.0, 0.0], [0.0, 0.0, 0.0], [0.0, 0.0, 0.0], [0.0, 0.0, 0.0], [0.0, 0.0, 0.0], [0.0, 0.0, 0.0], [0.0, 0.0, 0.0]],
 "forces": [[0.005, -0.024, -0.012], [-0.005, 0.045, 0.031], [0.016, -0.028, -0.039], [0.002, -0.029, -0.031], [-0.012, 0.03, 0.037], [0.107, -0.098, -0.075], [-1.155, 0.625, 1.045], [-0.242, 0.22, 0.147], [0.049, -0.083, -0.006], [-0.086, -0.21, 0.348], [-0.445, -0.749, 1.32], [3.943, 0.507, -5.805], [-0.015, 0.0, 0.017], [0.004, 0.002, 0.004], [0.026, -0.01, -0.001], [0.01, -0.026, 0.018], [-0.011, -0.014, 0.039], [0.002, 0.01, -0.002], [-0.001, 0.114, -0.109], [-2.191, -0.281, 3.075]],
 "work": [[0.0], [0.0], [0.0], [0.0], [0.0], [0.0], [0.0], [0.0], [0.0], [0.0], [0.0], [0.306], [0.0], [0.0], [0.0], [0.0], [0.0], [0.0], [0.0], [0.0]]}

Sum of the work: 0.306 eV. Energy above the relaxed shape: 0.293 eV

Cc1ccc([C@@H]2C(=O)OC[C@@H]2CCl)cc1

{"atoms": ["C", "C", "C", "C", "C", "C", "C", "O", "O", "C", "C", "C", "Cl", "C", "C", "H", "H", "H", "H", "H", "H", "H", "H", "H", "H", "H", "H", "H"],
 "positions": [[-3.368, -2.467, 1.26], [-2.214, -1.53, 0.996], [-1.004, -1.761, 1.608], [0.13, -0.878, 1.37], [-0.053, 0.228, 0.608], [1.186, 1.14, 0.313], [0.855, 2.558, -0.16], [-0.061, 3.245, 0.127], [1.857, 2.907, -0.965], [2.877, 1.872, -1.168], [2.12, 0.622, -0.724], [1.365, -0.003, -1.902], [2.561, -0.573, -3.198], [-1.32, 0.489, 0.021], [-2.36, -0.372, 0.188], [-3.009, -3.466, 1.424], [-3.952, -2.131, 2.171], [-4.079, -2.373, 0.42], [-0.82, -2.628, 2.189], [1.068, -1.064, 1.847], [1.689, 1.241, 1.278], [3.65, 2.11, -0.387], [3.194, 1.884, -2.112], [2.8, -0.133, -0.361], [0.713, 0.764, -2.41], [0.79, -0.81, -1.668], [-1.42, 1.386, -0.564], [-3.314, -0.175, -0.229]],
 "displacements": [[-0.005, -0.021, -0.022], [-0.005, -0.011, -0.029], [-0.043, -0.008, 0.006], [0.033, 0.0, -0.018], [0.004, -0.022, 0.023], [0.041, 0.027, -0.003], [-0.01, 0.021, -0.008], [-0.011, -0.005, -0.011], [-0.001, -0.027, 0.019], [0.03, -0.026, -0.057], [-0.006, 0.02, 0.033], [-0.025, -0.016, 0.045], [0.013, -0.024, -0.013], [-0.018, 0.0, 0.015], [-0.001, 0.015, -0.038], [0.013, 0.005, 0.014], [-0.059, 0.028, -0.02], [-0.002, 0.047, -0.041], [-0.005, -0.003, -0.036], [0.011, 0.015, -0.003], [-0.021, 0.014, 0.03], [-0.01, 0.002, 0.028], [-0.029, -0.038, 0.017], [-0.014, 0.007, -0.003], [-0.031, 0.018, 0.016], [-0.006, 0.037, -0.012], [0.037, 0.018, 0.04], [0.005, 0.008, 0.0]],
 "forces": [[-0.999, 1.564, 0.312], [-0.214, 0.193, 0.19], [2.044, 1.49, -0.942], [-2.167, -1.545, 0.802], [0.511, 1.677, -1.227], [-2.244, -0.594, 1.252], [1.275, -1.903, 0.22], [-0.819, 0.895, 0.15], [0.719, 1.215, -1.443], [-1.929, 0.475, 6.03], [0.598, -0.954, -1.545], [1.339, 3.013, -1.798], [-0.686, 0.314, 0.811], [1.286, 0.321, 0.015], [0.13, -1.122, 1.027], [-0.127, -0.447, -0.101], [0.745, -0.417, -0.879], [0.307, -0.539, 0.345], [-0.11, -0.658, 0.535], [0.425, -0.231, 0.184], [0.235, 0.154, -0.076], [-0.298, -0.283, -1.16], [1.265, 0.192, -3.614], [0.233, -0.188, 0.297], [0.699, -0.777, 0.439], [-1.325, -2.191, 0.756], [-0.207, 0.132, -0.108], [-0.682, 0.215, -0.468]],
 "work": [[0.017], [0.003], [0.053], [0.043], [0.032], [0.056], [0.027], [-0.001], [0.03], [0.207], [0.037], [0.081], [0.013], [0.011], [0.028], [0.003], [0.019], [0.02], [0.008], [0.0], [0.003], [0.015], [0.053], [0.003], [0.014], [0.041], [0.005], [0.001]]}

Sum of the work: 0.822 eV. Energy above the relaxed shape: 0.812 eV